## Interaction energies (computed, isolated molecules, molecules kept rigid in the shapes that they have in contact, zero with the same shapes far apart, machine-learned potential, ±0.1 kcal/mol)

### O=c1cccc[nH]1 and O=C=O, O···C

| distance (Å) | interaction energy (kcal/mol) |
| --- | --- |
| 2.34 | -2.1 |
| 2.54 | -5.1 |
| 2.74 | -5.8 |
| 2.94 | -5.4 |
| 3.14 | -4.7 |
| 3.44 | -3.5 |
| 3.74 | -2.5 |
| 4.24 | -1.4 |
| 4.74 | -0.8 |
| 5.74 | -0.3 |
| 6.74 | -0.2 |
| 8.74 | 0.0 |

### C/N=C(/C)N and N#Cc1ccccc1, C···N

| distance (Å) | interaction energy (kcal/mol) |
| --- | --- |
| 2.85 | -5.4 |
| 3.05 | -7.1 |
| 3.25 | -7.5 |
| 3.45 | -7.2 |
| 3.65 | -6.6 |
| 3.95 | -5.6 |
| 4.25 | -4.5 |
| 4.75 | -3.1 |
| 5.25 | -2.2 |
| 6.25 | -1.1 |
| 7.25 | -0.7 |
| 9.25 | -0.3 |

### CC(C)=NO and FC(F)F, N···H

| distance (Å) | interaction energy (kcal/mol) |
| --- | --- |
| 1.93 | -1.8 |
| 2.13 | -3.6 |
| 2.33 | -4.0 |
| 2.53 | -3.8 |
| 2.73 | -3.3 |
| 3.03 | -2.6 |
| 3.33 | -1.9 |
| 3.83 | -1.2 |
| 4.33 | -0.8 |
| 5.33 | -0.4 |
| 6.33 | -0.2 |
| 8.33 | -0.1 |

### COC/C=C/S and C#C, O···C

| distance (Å) | interaction energy (kcal/mol) |
| --- | --- |
| 2.77 | -2.0 |
| 2.97 | -4.0 |
| 3.17 | -4.4 |
| 3.37 | -4.2 |
| 3.57 | -3.7 |
| 3.87 | -2.9 |
| 4.17 | -2.2 |
| 4.67 | -1.4 |
| 5.17 | -0.9 |
| 6.17 | -0.4 |
| 7.17 | -0.2 |
| 9.17 | 0.0 |

### CSC1C=C1 and CC, S···C

| distance (Å) | interaction energy (kcal/mol) |
| --- | --- |
| 3.61 | -0.9 |
| 3.81 | -1.9 |
| 4.01 | -2.1 |
| 4.21 | -2.0 |
| 4.41 | -1.7 |
| 4.71 | -1.3 |
| 5.01 | -1.0 |
| 5.51 | -0.5 |
| 6.01 | -0.3 |
| 7.01 | -0.1 |
| 8.01 | -0.1 |
| 10.01 | 0.0 |

### CO and CC=O, H···O

| distance (Å) | interaction energy (kcal/mol) |
| --- | --- |
| 1.53 | -2.1 |
| 1.73 | -5.8 |
| 1.93 | -6.5 |
| 2.13 | -6.1 |
| 2.33 | -5.3 |
| 2.63 | -4.0 |
| 2.93 | -3.0 |
| 3.43 | -1.8 |
| 3.93 | -1.2 |
| 4.93 | -0.5 |
| 5.93 | -0.3 |
| 7.93 | -0.1 |